Bonds broken and formed, calculated (gas phase, 298.15 K, bond dissociation enthalpies in kJ/mol, machine-learned potential, ±2 kJ/mol)

NCC(=O)c1cccc(-c2ccccc2)c1 + [H][H] (hydrogen) -> CC(=O)c1cccc(-c2ccccc2)c1 + N (ammonia); broken C-N in NCC(=O)c1cccc(-c2ccccc2)c1 337.7, H-H in [H][H] (hydrogen) 435.4; formed C-H in CC(=O)c1cccc(-c2ccccc2)c1 404.2, N-H in N (ammonia) 448.6; ΔH 773.1 - 852.8 = -79.7 kJ/mol

NCC(=O)c1cccc(C(N)=O)c1 + OO (hydrogen peroxide) -> NC(=O)c1cccc(C(=O)CO)c1 + NO (hydroxylamine); broken C-N in NCC(=O)c1cccc(C(N)=O)c1 337.3, O-O in OO (hydrogen peroxide) 209.5; formed C-O in NC(=O)c1cccc(C(=O)CO)c1 377.1, N-O in NO (hydroxylamine) 265.9; ΔH 546.8 - 643.0 = -96.2 kJ/mol

NCC(=O)c1cccc(C2CC2)c1 + C (methane) -> Cc1cccc(C(=O)CN)c1 + C1CC1 (cyclopropane); broken C-C in NCC(=O)c1cccc(C2CC2)c1 473.1, C-H in C (methane) 438.0; formed C-C in Cc1cccc(C(=O)CN)c1 432.9, C-H in C1CC1 (cyclopropane) 454.7; ΔH 911.1 - 887.6 = 23.5 kJ/mol

NCC(=O)c1cccc(C=O)c1 + C (methane) -> CCN (ethylamine) + O=Cc1cccc(C=O)c1; broken C-C in NCC(=O)c1cccc(C=O)c1 326.6, C-H in C (methane) 438.0; formed C-C in CCN (ethylamine) 345.1, C-H in O=Cc1cccc(C=O)c1 381.7; ΔH 764.6 - 726.8 = 37.8 kJ/mol

NCC(=O)c1cccc(CN)c1 + O (water) -> NCO + NCC(=O)c1ccccc1; broken C-C in NCC(=O)c1cccc(CN)c1 400.0, O-H in O (water) 496.4; formed C-O in NCO 386.6, C-H in NCC(=O)c1ccccc1 471.6; ΔH 896.4 - 858.2 = 38.2 kJ/mol

NCC(=O)c1cccc(N)c1 + ClCl (chlorine) -> Cl (hydrogen chloride) + Nc1cccc(C(=O)C(N)Cl)c1; broken H-C in NCC(=O)c1cccc(N)c1 317.4, Cl-Cl in ClCl (chlorine) 242.0; formed H-Cl in Cl (hydrogen chloride) 431.1, C-Cl in Nc1cccc(C(=O)C(N)Cl)c1 264.6; ΔH 559.4 - 695.7 = -136.3 kJ/mol

NCC(=O)c1cccc(S)c1 + Cl (hydrogen chloride) -> Sc1cccc(Cl)c1 + NCC=O; broken C-C in NCC(=O)c1cccc(S)c1 407.6, Cl-H in Cl (hydrogen chloride) 431.1; formed C-Cl in Sc1cccc(Cl)c1 404.1, C-H in NCC=O 371.8; ΔH 838.7 - 775.9 = 62.8 kJ/mol